Bond dissociation enthalpies, calculated (gas phase, 298.15 K, some bonds left out, machine-learned potential, ±2 kJ/mol)

**CC(=O)NC(c1nnns1)[Si](C)(C)C**

| bond | radicals formed | bond dissociation enthalpy (kJ/mol) |
| --- | --- | --- |
| C-Si | CC(=O)N[CH]c1nnns1 + C[Si](C)C | 299.1 |
| C-H | CC(=O)N[C](c1nnns1)[Si](C)(C)C + [H] (hydrogen atom) | 330.4 |
| C-N | CC([NH])=O + C[Si](C)(C)[CH]c1nnns1 | 351.9 |
| C-C | [CH3] (methyl radical) + C[Si](C)(C)C(N[C]=O)c1nnns1 | 374.3 |
| C-N | C[C]=O (acetyl radical) + C[Si](C)(C)C([NH])c1nnns1 | 381.2 |
| C-Si | CC(=O)NC(c1nnns1)[Si](C)C + [CH3] (methyl radical) | 388.9 |
| C-H | [CH2]C(=O)NC(c1nnns1)[Si](C)(C)C + [H] (hydrogen atom) | 411.1 |
| C-C | CC(=O)N[CH][Si](C)(C)C + [c]1nnns1 | 417.6 |
| C-H | [CH2][Si](C)(C)C(NC(C)=O)c1nnns1 + [H] (hydrogen atom) | 420.5 |
| N-H | CC(=O)[N]C(c1nnns1)[Si](C)(C)C + [H] (hydrogen atom) | 420.9 |

**N#CCC=Cc1cccc(C#N)c1**

| bond | radicals formed | bond dissociation enthalpy (kJ/mol) |
| --- | --- | --- |
| C-H | N#C[CH]C=Cc1cccc(C#N)c1 + [H] (hydrogen atom) | 326.2 |
| C-C | [CH2]C#N + [CH]=Cc1cccc(C#N)c1 | 392.4 |
| C-C | [C]#N + [CH2]C=Cc1cccc(C#N)c1 | 422.5 |
| C-H | N#CCC=[C]c1cccc(C#N)c1 + [H] (hydrogen atom) | 442.3 |
| C-H | N#CC[C]=Cc1cccc(C#N)c1 + [H] (hydrogen atom) | 461.1 |
| C-H | N#CCC=Cc1[c]ccc(C#N)c1 + [H] (hydrogen atom) | 471.0 |
| C-H | N#CCC=Cc1c[c]cc(C#N)c1 + [H] (hydrogen atom) | 475.2 |
| C-H | N#CCC=Cc1[c]c(C#N)ccc1 + [H] (hydrogen atom) | 475.5 |
| C-H | N#CCC=Cc1cc[c]c(C#N)c1 + [H] (hydrogen atom) | 481.0 |
| C-C | [CH]=CCC#N + N#Cc1c[c]ccc1 | 493.8 |
| C-C | N#CCC=Cc1c[c]ccc1 + [C]#N | 558.0 |

**CC(=O)NCOC(=O)C(N)CN**

| bond | radicals formed | bond dissociation enthalpy (kJ/mol) |
| --- | --- | --- |
| C-C | CC(=O)NCOC(=O)[CH]N + [CH2]N | 261.3 |
| C-H | CC(=O)NCOC(=O)[C](N)CN + [H] (hydrogen atom) | 318.8 |
| C-N | CC(=O)NCOC(=O)[CH]CN + [NH2] (amino radical) | 339.5 |
| C-C | CC(=O)NCO[C]=O + N[CH]CN | 354.1 |
| C-N | [CH2]C(N)C(=O)OCNC(C)=O + [NH2] (amino radical) | 359.9 |
| C-C | [CH3] (methyl radical) + NCC(N)C(=O)OCN[C]=O | 373.3 |
| C-H | CC(=O)NCOC(=O)C(N)[CH]N + [H] (hydrogen atom) | 383.2 |
| C-N | C[C]=O (acetyl radical) + [NH]COC(=O)C(N)CN | 405.2 |
| C-N | CC([NH])=O + [CH2]OC(=O)C(N)CN | 408.6 |
| C-H | CC(=O)N[CH]OC(=O)C(N)CN + [H] (hydrogen atom) | 411.2 |
| C-O | CC(=O)NC[O] + NCC(N)[C]=O | 411.6 |
| C-H | [CH2]C(=O)NCOC(=O)C(N)CN + [H] (hydrogen atom) | 412.5 |
| N-H | CC(=O)NCOC(=O)C([NH])CN + [H] (hydrogen atom) | 415.2 |
| N-H | CC(=O)NCOC(=O)C(N)C[NH] + [H] (hydrogen atom) | 420.6 |
| N-H | CC(=O)[N]COC(=O)C(N)CN + [H] (hydrogen atom) | 459.8 |

**NCc1ccc2nc(S)[nH]c2c1**

| bond | radicals formed | bond dissociation enthalpy (kJ/mol) |
| --- | --- | --- |
| C-N | [NH2] (amino radical) + [CH2]c1ccc2nc(S)[nH]c2c1 | 305.2 |
| S-H | NCc1ccc2nc([S])[nH]c2c1 + [H] (hydrogen atom) | 326.5 |
| C-H | N[CH]c1ccc2nc(S)[nH]c2c1 + [H] (hydrogen atom) | 337.0 |
| C-S | NCc1ccc2n[c][nH]c2c1 + [SH] (sulfanyl radical) | 383.5 |
| N-H | NCc1ccc2c(c1)[N]C(S)=N2 + [H] (hydrogen atom) | 386.8 |
| C-C | [CH2]N + Sc1nc2cc[c]cc2[nH]1 | 401.0 |
| N-H | [NH]Cc1ccc2nc(S)[nH]c2c1 + [H] (hydrogen atom) | 417.3 |
| C-H | NCc1[c]cc2nc(S)[nH]c2c1 + [H] (hydrogen atom) | 472.5 |
| C-H | NCc1[c]c2[nH]c(S)nc2cc1 + [H] (hydrogen atom) | 476.1 |
| C-H | NCc1c[c]c2nc(S)[nH]c2c1 + [H] (hydrogen atom) | 479.0 |